Geometry and vibrations, calculated (gas phase, Å, at the energy minimum):

O=C(NCOC(=O)n1nnc(C(F)(F)F)n1)Nc1ccccc1, C11H9F3N6O3

32
O=C(NCOC(=O)n1nnc(C(F)(F)F)n1)Nc1ccccc1
O -2.089 2.335 -1.937
C -1.925 1.164 -1.666
N -0.763 0.484 -1.984
C 0.346 1.210 -2.453
O 1.167 1.764 -1.368
C 1.783 0.841 -0.670
O 1.753 -0.345 -0.799
N 2.566 1.461 0.364
N 2.714 2.785 0.511
N 3.490 2.943 1.534
C 3.786 1.691 1.974
C 4.667 1.441 3.162
F 4.805 0.141 3.382
F 4.149 2.000 4.254
F 5.874 1.966 2.969
N 3.227 0.740 1.264
N -2.899 0.420 -1.045
C -2.778 -0.892 -0.528
C -2.469 -1.962 -1.366
C -2.356 -3.244 -0.839
C -2.585 -3.471 0.513
C -2.923 -2.407 1.342
C -3.008 -1.119 0.828
H -0.596 -0.427 -1.590
H 0.011 2.090 -2.986
H 0.994 0.578 -3.050
H -3.640 0.998 -0.687
H -2.337 -1.789 -2.425
H -2.107 -4.068 -1.492
H -2.506 -4.470 0.917
H -3.105 -2.574 2.394
H -3.247 -0.284 1.473

Harmonic vibrations (cm^-1): 10, 12, 19, 30, 35, 61, 75, 94, 104, 121, 137, 192, 206, 234, 246, 286, 342, 378, 394, 412, 413, 417, 461, 486, 495, 512, 561, 569, 579, 610, 624, 644, 683, 689, 716, 767, 771, 779, 780, 791, 841, 854, 857, 912, 932, 947, 990, 999, 1008, 1020, 1049, 1052, 1100, 1129, 1175, 1191, 1195, 1198, 1207, 1216, 1238, 1246, 1262, 1288, 1320, 1325, 1345, 1358, 1391, 1435, 1442, 1445, 1483, 1505, 1539, 1558, 1593, 1637, 1653, 1778, 1847, 3125, 3184, 3189, 3198, 3205, 3214, 3215, 3619, 3628
Zero-point energy: 579.4 kJ/mol
Entropy at 298.15 K (vibrations below 60 cm^-1 counted as 60): 617.0 J/(mol K)
Rotational constants (GHz): 0.416, 0.115, 0.100

O=C(NCO[C@@H]1O[C@@H]1OC(F)(F)F)Nc1cccc(/C=N/O)c1, C12H12F3N3O5

35
O=C(NCO[C@@H]1O[C@@H]1OC(F)(F)F)Nc1cccc(/C=N/O)c1
O -2.583 -2.736 -0.130
C -1.828 -1.959 -0.677
N -2.033 -1.562 -1.997
C -0.985 -1.089 -2.847
O -0.579 0.240 -2.508
C -1.548 1.179 -2.715
O -1.604 1.758 -4.030
C -1.111 2.538 -2.988
O 0.265 2.785 -3.103
C 0.840 3.273 -1.986
F 0.338 4.464 -1.642
F 0.671 2.469 -0.934
F 2.128 3.410 -2.214
N -0.737 -1.361 -0.106
C -0.266 -1.523 1.208
C -0.728 -2.517 2.076
C -0.179 -2.605 3.349
C 0.815 -1.730 3.767
C 1.274 -0.740 2.900
C 2.320 0.176 3.356
N 2.770 1.092 2.589
O 3.756 1.837 3.243
C 0.728 -0.642 1.621
H -2.799 -2.052 -2.424
H -0.069 -1.668 -2.746
H -1.333 -1.119 -3.878
H -2.515 0.959 -2.280
H -1.682 3.416 -2.716
H -0.329 -0.594 -0.618
H -1.504 -3.191 1.757
H -0.536 -3.372 4.021
H 1.235 -1.811 4.761
H 2.711 0.065 4.365
H 4.009 2.479 2.576
H 1.088 0.130 0.952

Harmonic vibrations (cm^-1): 6, 14, 24, 35, 49, 58, 73, 82, 87, 126, 146, 156, 166, 199, 215, 250, 273, 310, 318, 374, 385, 388, 412, 439, 444, 460, 466, 500, 516, 559, 587, 607, 621, 640, 648, 671, 689, 702, 704, 731, 774, 806, 818, 852, 868, 900, 920, 933, 939, 964, 989, 995, 1000, 1013, 1028, 1084, 1111, 1113, 1138, 1173, 1181, 1187, 1199, 1208, 1210, 1259, 1270, 1288, 1303, 1310, 1326, 1337, 1347, 1354, 1391, 1434, 1449, 1460, 1468, 1502, 1523, 1529, 1605, 1639, 1662, 1682, 1783, 3070, 3124, 3130, 3165, 3175, 3178, 3183, 3201, 3254, 3577, 3644, 3843
Zero-point energy: 663.9 kJ/mol
Entropy at 298.15 K (vibrations below 60 cm^-1 counted as 60): 642.3 J/(mol K)
Rotational constants (GHz): 0.272, 0.178, 0.112

O=C(NCO[C@@H]1O[C@H]1OC(F)(F)F)Nc1cccc(/C=N/O)c1, C12H12F3N3O5

35
O=C(NCO[C@@H]1O[C@H]1OC(F)(F)F)Nc1cccc(/C=N/O)c1
O 0.749 -3.097 -0.583
C 0.906 -1.901 -0.409
N 1.326 -1.375 0.793
C 1.297 -2.183 1.964
O 0.075 -2.074 2.703
C -1.019 -2.459 1.986
O -1.757 -1.409 1.317
C -2.317 -2.031 2.447
O -3.393 -2.890 2.208
C -4.611 -2.319 2.328
F -5.517 -3.225 2.027
F -4.838 -1.887 3.572
F -4.760 -1.271 1.522
N 0.729 -0.997 -1.422
C 0.733 0.415 -1.325
C -0.131 1.069 -0.451
C -0.106 2.461 -0.376
C 0.746 3.200 -1.181
C 1.600 2.546 -2.076
C 2.521 3.277 -2.948
N 2.569 4.553 -2.922
O 3.515 5.022 -3.834
C 1.594 1.154 -2.134
H 1.309 -0.376 0.909
H 2.062 -1.860 2.662
H 1.457 -3.214 1.660
H -0.912 -3.353 1.383
H -2.432 -1.410 3.326
H 0.554 -1.427 -2.314
H -0.822 0.491 0.149
H -0.776 2.968 0.303
H 0.759 4.278 -1.133
H 3.167 2.718 -3.621
H 3.459 5.974 -3.725
H 2.266 0.634 -2.805

Harmonic vibrations (cm^-1): 16, 19, 24, 34, 58, 60, 66, 73, 85, 113, 138, 151, 156, 198, 234, 247, 305, 316, 330, 354, 377, 393, 405, 408, 417, 445, 458, 475, 496, 504, 546, 578, 611, 631, 654, 663, 674, 698, 707, 730, 765, 788, 820, 841, 893, 903, 912, 952, 962, 966, 981, 1005, 1012, 1014, 1017, 1089, 1114, 1132, 1149, 1152, 1180, 1187, 1189, 1199, 1213, 1266, 1283, 1293, 1311, 1316, 1320, 1324, 1347, 1357, 1379, 1417, 1433, 1447, 1497, 1502, 1530, 1540, 1564, 1630, 1654, 1680, 1761, 3099, 3123, 3164, 3169, 3180, 3181, 3186, 3200, 3216, 3626, 3639, 3839
Zero-point energy: 662.4 kJ/mol
Entropy at 298.15 K (vibrations below 60 cm^-1 counted as 60): 649.4 J/(mol K)
Rotational constants (GHz): 0.481, 0.095, 0.085

O=C(NCOc1ccccc1C(F)F)Nc1csnn1, C11H10F2N4O2S

30
O=C(NCOc1ccccc1C(F)F)Nc1csnn1
O -2.926 0.571 1.691
C -2.258 0.121 0.780
N -1.361 -0.904 0.961
C -0.671 -1.591 -0.076
O 0.261 -0.769 -0.796
C 1.356 -0.356 -0.062
C 1.291 0.789 0.720
C 2.420 1.200 1.421
C 3.604 0.477 1.331
C 3.667 -0.658 0.531
C 2.542 -1.083 -0.167
C 2.576 -2.290 -1.054
F 3.846 -2.721 -1.236
F 1.893 -3.324 -0.471
N -2.322 0.581 -0.514
C -3.179 1.593 -0.923
C -4.190 2.215 -0.235
S -4.873 3.339 -1.291
N -3.836 2.962 -2.543
N -3.008 2.033 -2.203
H -1.191 -1.139 1.922
H -1.358 -1.931 -0.848
H -0.153 -2.441 0.362
H 0.371 1.353 0.766
H 2.373 2.090 2.031
H 4.481 0.803 1.870
H 4.588 -1.212 0.435
H 2.127 -2.116 -2.029
H -1.572 0.365 -1.153
H -4.499 2.044 0.779

Harmonic vibrations (cm^-1): 16, 26, 31, 56, 64, 76, 89, 109, 145, 151, 207, 229, 272, 295, 303, 360, 380, 396, 433, 478, 510, 514, 527, 551, 573, 581, 585, 625, 653, 684, 692, 752, 761, 766, 790, 793, 808, 861, 862, 898, 902, 964, 976, 994, 1008, 1013, 1059, 1072, 1092, 1096, 1153, 1158, 1177, 1182, 1222, 1258, 1265, 1296, 1306, 1324, 1337, 1367, 1385, 1414, 1442, 1476, 1494, 1516, 1532, 1574, 1588, 1636, 1657, 1773, 3085, 3122, 3151, 3192, 3204, 3213, 3221, 3294, 3579, 3667
Zero-point energy: 564.3 kJ/mol
Entropy at 298.15 K (vibrations below 60 cm^-1 counted as 60): 576.3 J/(mol K)
Rotational constants (GHz): 0.672, 0.133, 0.129